Reaction enthalpies from bond strengths (calculated, gas phase, 298.15 K, bond dissociation enthalpies in kcal/mol, machine-learned potential, ±0.5 kcal/mol)

COC1c2ncoc2NC1(N)C(=O)OC(F)(F)F + chloromethane (CCl) -> methane (C) + COC1(Cl)c2ncoc2NC1(N)C(=O)OC(F)(F)F
Broken: H-C in COC1c2ncoc2NC1(N)C(=O)OC(F)(F)F 88.9, C-Cl in chloromethane (CCl) 83.6
Formed: H-C in methane (C) 104.7, C-Cl in COC1(Cl)c2ncoc2NC1(N)C(=O)OC(F)(F)F 75.2
ΔH = 172.5 - 179.9 = -7.4 kcal/mol

COCSCC(C)C + methane (C) -> CCC(C)C + COCS
Broken: C-S in COCSCC(C)C 74.7, C-H in methane (C) 104.7
Formed: C-C in CCC(C)C 89.2, S-H in COCS 87.2
ΔH = 179.4 - 176.4 = 3.0 kcal/mol

C#Cc1ncc(O)cn1 + ammonia (N) -> aminoacetylene (C#CN) + Oc1cncnc1
Broken: C-C in C#Cc1ncc(O)cn1 134.2, N-H in ammonia (N) 107.2
Formed: C-N in aminoacetylene (C#CN) 120.8, C-H in Oc1cncnc1 110.2
ΔH = 241.4 - 231.0 = 10.4 kcal/mol

Cc1nccnc1Br + hydrogen chloride (Cl) -> Cc1ncc(Cl)nc1Br + hydrogen ([H][H])
Broken: C-H in Cc1nccnc1Br 108.9, Cl-H in hydrogen chloride (Cl) 103.0
Formed: C-Cl in Cc1ncc(Cl)nc1Br 92.8, H-H in hydrogen ([H][H]) 104.1
ΔH = 211.9 - 196.9 = 15.0 kcal/mol